Proton affinities, calculated (isolated molecules, 298.15 K, ±0.6 kcal/mol)

COS(=O)(=O)OCc1ccc([N+](=O)[O-])cc1

{"ion_formed": "COS(=O)(=[OH+])OCc1ccc([N+](=O)[O-])cc1", "atom": "O", "proton_affinity_kcal_per_mol": 184.4}
{"ion_formed": "C[OH+]S(=O)(=O)OCc1ccc([N+](=O)[O-])cc1", "atom": "O", "proton_affinity_kcal_per_mol": 172.6}
{"ion_formed": "COS(=O)(=O)[OH+]Cc1ccc([N+](=O)[O-])cc1", "atom": "O", "proton_affinity_kcal_per_mol": 170.4}

N#CCCC(=O)SCC1CCC1

{"ion_formed": "N#CCCC(=[OH+])SCC1CCC1", "atom": "O", "proton_affinity_kcal_per_mol": 200.3}
{"ion_formed": "N#CCCC(=O)[SH+]CC1CCC1", "atom": "S", "proton_affinity_kcal_per_mol": 190.9}

CSc1ccc2cc(O)oc2c1

{"ion_formed": "C[SH+]c1ccc2cc(O)oc2c1", "atom": "S", "proton_affinity_kcal_per_mol": 205.6}
{"ion_formed": "CSc1ccc2cc([OH2+])oc2c1", "atom": "O", "proton_affinity_kcal_per_mol": 168.6}

CC(=O)NCNS(=O)(=O)c1cccc(C#N)c1

{"ion_formed": "CC(=[OH+])NCNS(=O)(=O)c1cccc(C#N)c1", "atom": "O", "proton_affinity_kcal_per_mol": 209.2}
{"ion_formed": "CC(=O)NCNS(=O)(=O)c1cccc(C#[NH+])c1", "atom": "N", "proton_affinity_kcal_per_mol": 191.8}